Conformers of C=CCN(C=O)Cc1ccncc1 (computed, isolated molecules, atoms numbered as in the SMILES, hydrogens last, ±0.1 kcal/mol)

conformer	shape	relative energy (kcal/mol)
1	C1-C2-C3-N4 -123°; C2-C3-N4-C5 -125°; C3-N4-C5-O6 -172°; C3-N4-C7-C8 70°; N4-C7-C8-C9 -110°	0.00
2	C1-C2-C3-N4 120°; C2-C3-N4-C5 125°; C3-N4-C5-O6 173°; C3-N4-C7-C8 -66°; N4-C7-C8-C9 -56°	0.01
3	C1-C2-C3-N4 10°; C2-C3-N4-C5 -107°; C3-N4-C5-O6 -176°; C3-N4-C7-C8 77°; N4-C7-C8-C9 -111°	0.31
4	C1-C2-C3-N4 -115°; C2-C3-N4-C5 -113°; C3-N4-C5-O6 0°; C3-N4-C7-C8 64°; N4-C7-C8-C9 -136°	0.49
5	C1-C2-C3-N4 117°; C2-C3-N4-C5 115°; C3-N4-C5-O6 0°; C3-N4-C7-C8 -63°; N4-C7-C8-C9 -51°	0.54